Tautomers (calculated, isolated molecules, 298.15 K, ±2 kJ/mol)

| tautomer A | tautomer B | ΔH (A to B) (kJ/mol) | ΔG (A to B) (kJ/mol) | B at equilibrium (%) |
| --- | --- | --- | --- | --- |
| NCN=C(O)c1cccc(C=O)c1 | NCNC(=O)c1cccc(C=O)c1 | -43.3 | -46.1 | >99 |
| NCN=C(O)c1cccc(CO)c1 | NCNC(=O)c1cccc(CO)c1 | -45.7 | -48.4 | >99 |
| NCN=C(O)c1cccc(F)c1 | NCNC(=O)c1cccc(F)c1 | -43.1 | -45.7 | >99 |